## Calculated proton affinities of C#Cc1cccc(C#C)c1C(=O)O (isolated molecules, 298.15 K, ±2 kJ/mol)

ion formed                  atom  proton affinity (kJ/mol)
C#Cc1cccc(C#C)c1C(O)=[OH+]  O     878